# Geometry, calculated (isolated molecules, Å, at the energy minimum)

17
C8H7NO
C 0.82 0.82 -1.79
O 3.14 1.25 -1.64
H -1.28 0.40 -1.65
N -0.38 0.36 0.21
H 0.68 0.28 2.00
C 1.97 0.75 0.35
H -1.92 -3.81 0.90
C 0.78 0.45 0.93
H 0.81 0.95 -2.87
C 2.08 0.97 -1.08
H -1.62 0.30 1.87
C -0.33 0.52 -1.14
H -2.45 0.35 0.33
C -1.60 -0.09 0.86
C -1.83 -2.75 0.89
C -1.73 -1.55 0.88
H 2.86 0.83 0.96
SMILES: C#CCn1ccc(=O)cc1

41
C14H17N3O5S2
H 3.56 -1.38 0.55
S 2.99 -0.85 2.78
H -1.32 -0.82 0.22
C -0.77 0.01 -0.25
N -5.77 -0.50 -2.79
S 3.59 0.95 0.38
H -2.94 0.36 -3.00
C 0.29 -1.47 -1.71
C 0.02 0.34 2.08
H -1.86 1.64 0.68
O -0.51 -0.31 -1.59
C 2.90 -0.62 0.97
H -0.50 -0.58 2.36
O -5.15 0.13 -0.60
N -0.98 3.12 -1.95
H 0.37 -1.67 -2.78
C 1.64 -1.23 -1.08
C -1.73 1.21 -0.32
H 4.98 -1.02 4.01
H -0.23 -2.32 -1.24
H 1.09 -1.76 0.92
C -3.08 0.75 -0.78
H 2.26 -2.13 -1.18
C 0.48 0.27 0.62
C -1.26 2.27 -1.22
H 2.05 1.97 1.90
H 0.85 0.46 2.76
C 1.49 -0.88 0.40
C 2.16 1.95 0.81
C -3.49 0.36 -2.08
H -0.66 1.17 2.23
H 2.36 2.96 0.45
H 2.13 -0.42 -1.61
N -4.05 0.62 0.10
H 5.22 -0.01 2.57
O 0.98 1.52 0.18
H 5.17 -1.79 2.42
O -6.87 -0.76 -2.34
C -4.78 -0.00 -1.87
O -5.40 -0.62 -3.95
C 4.77 -0.92 2.95
SMILES: CS[C@@H]1SCO[C@@]2(C)[C@@H]([C@@H](C#N)c3cc([N+](=O)[O-])on3)OCC[C@@H]12